Calculated conformers (gas phase, atoms numbered as in the SMILES, hydrogens last, ±0.4 kJ/mol)

C=CC/C=C\[C@H](C=O)C(C)=O:

{"conformer": "1", "shape": "C1-C2-C3-C4 118°; C2-C3-C4-C5 -108°; C4-C5-C6-C7 -168°; C5-C6-C7-O8 -16°; C5-C6-C9-C10 42°", "energy_above_the_lowest_kj_per_mol": 0.0}
{"conformer": "2", "shape": "C1-C2-C3-C4 6°; C2-C3-C4-C5 -88°; C4-C5-C6-C7 -107°; C5-C6-C7-O8 115°; C5-C6-C9-C10 -119°", "energy_above_the_lowest_kj_per_mol": 0.1}
{"conformer": "3", "shape": "C1-C2-C3-C4 5°; C2-C3-C4-C5 -120°; C4-C5-C6-C7 -170°; C5-C6-C7-O8 -10°; C5-C6-C9-C10 33°", "energy_above_the_lowest_kj_per_mol": 2.1}
{"conformer": "4", "shape": "C1-C2-C3-C4 -118°; C2-C3-C4-C5 -111°; C4-C5-C6-C7 -110°; C5-C6-C7-O8 117°; C5-C6-C9-C10 -117°", "energy_above_the_lowest_kj_per_mol": 3.9}

C=CC(C=C)O/C=C/C(C)=O:

{"conformer": "1", "shape": "C1-C2-C3-C4 -119°; C2-C3-C4-C5 -110°; C2-C3-O6-C7 162°; C3-O6-C7-C8 0°; C7-C8-C9-C10 -1°", "energy_above_the_lowest_kj_per_mol": 0.0}
{"conformer": "2", "shape": "C1-C2-C3-C4 117°; C2-C3-C4-C5 105°; C2-C3-O6-C7 -164°; C3-O6-C7-C8 -1°; C7-C8-C9-C10 177°", "energy_above_the_lowest_kj_per_mol": 0.4}
{"conformer": "3", "shape": "C1-C2-C3-C4 -111°; C2-C3-C4-C5 -112°; C2-C3-O6-C7 81°; C3-O6-C7-C8 -5°; C7-C8-C9-C10 1°", "energy_above_the_lowest_kj_per_mol": 0.9}
{"conformer": "4", "shape": "C1-C2-C3-C4 6°; C2-C3-C4-C5 -110°; C2-C3-O6-C7 -155°; C3-O6-C7-C8 -5°; C7-C8-C9-C10 1°", "energy_above_the_lowest_kj_per_mol": 3.2}
{"conformer": "5", "shape": "C1-C2-C3-C4 114°; C2-C3-C4-C5 -22°; C2-C3-O6-C7 158°; C3-O6-C7-C8 1°; C7-C8-C9-C10 0°", "energy_above_the_lowest_kj_per_mol": 3.3}